## Geometry, computed (gas phase, Å, at the energy minimum)

30
C9H17NO3
H 1.18 1.13 0.76
C 2.71 -1.50 -0.89
H 0.12 0.71 -1.56
H -1.01 0.85 1.31
H -2.90 1.05 2.94
C -0.35 -1.27 -0.94
C 2.76 0.93 -1.47
H -3.17 0.98 -0.10
H 1.16 -0.60 1.19
H -3.18 2.48 1.94
H 2.16 -2.31 -0.43
H 2.24 1.89 -1.40
O -1.29 -0.60 -0.18
C -3.11 -0.83 1.04
C -2.74 1.49 1.95
N -2.12 -1.48 0.56
O -0.31 -2.46 -1.06
H 0.78 -0.59 -2.57
C 1.72 0.18 0.67
H 3.67 -1.40 -0.40
H 2.67 0.29 1.18
H 3.73 1.02 -0.99
O -1.36 1.66 1.69
H -3.75 -1.46 1.65
H 2.88 -1.77 -1.94
C 1.94 -0.18 -0.80
H -4.52 0.73 1.02
H 2.92 0.70 -2.53
C 0.60 -0.27 -1.55
C -3.44 0.62 0.90
SMILES: CC(C)(C)CC(=O)O/N=C\CCO